A distorted molecule: computed positions (pm) and forces (nN, ±0.014); atoms in the order of the SMILES, hydrogens last

## Clc1ccc(CO/C=C/Cc2ccccc2)cc1

Energy above the relaxed shape: 90 zJ

33
positions, forces
Cl 437.3 17.2 52.2 -0.220 -0.203 -0.020
C 292.4 -71.8 83.1 -2.077 1.256 3.404
C 208.6 -34.4 194.4 3.378 0.401 -2.073
C 93.2 -102.6 218.8 -1.326 -0.924 -0.237
C 52.2 -207.2 134.2 1.096 0.888 -1.089
C -78.4 -274.9 154.6 -1.609 -1.557 1.372
O -145.3 -303.2 32.7 -0.253 0.318 -0.211
C -193.8 -196.0 -34.2 -0.096 5.106 0.969
C -198.0 -61.8 5.1 1.393 -6.025 -0.031
C -236.6 48.6 -85.1 -1.231 -0.919 0.282
C -128.5 147.9 -101.2 2.843 2.437 -0.858
C -159.9 283.0 -127.2 -0.779 -1.746 0.379
C -61.8 376.7 -147.9 0.514 -0.125 0.084
C 70.6 341.2 -142.6 2.271 0.497 0.018
C 106.5 211.3 -116.8 1.417 -1.562 0.528
C 10.6 115.7 -96.4 -3.213 -3.134 0.421
C 131.8 -242.3 23.2 -0.432 1.485 3.143
C 253.1 -175.7 4.3 -0.276 -0.860 -2.052
H 241.3 49.0 254.4 -0.198 0.061 0.233
H 28.8 -71.7 300.6 0.139 -0.111 -0.086
H -149.2 -219.0 222.6 1.432 -0.755 -0.797
H -60.8 -377.1 195.2 -0.326 1.200 0.061
H -229.1 -221.4 -131.7 -0.271 -0.561 -0.674
H -154.3 -38.5 102.0 -0.346 0.433 -0.308
H -322.9 97.0 -40.8 -0.432 0.588 -0.077
H -270.3 10.1 -182.0 0.219 -0.044 0.122
H -263.5 313.8 -130.2 -0.147 -0.078 -0.007
H -86.5 477.3 -165.7 -0.652 1.723 -0.347
H 154.3 409.4 -154.2 -0.767 0.581 -0.195
H 210.3 177.8 -107.4 -0.429 0.747 -0.297
H 36.6 8.2 -77.0 -0.140 1.997 -0.260
H 95.1 -319.0 -40.3 0.107 -0.714 -0.986
H 312.6 -198.3 -81.9 0.411 -0.400 -0.409